Relaxed molecules: computed positions (Å); atoms in the order of the SMILES, hydrogens last

26
C11H13NO
C 1.012 -1.749 -3.282
O 2.404 -1.770 -2.998
C 2.768 -1.262 -1.814
C 1.976 -0.731 -0.866
C 2.590 -0.253 0.363
N 2.014 0.273 1.377
C 0.622 0.504 1.338
C 0.065 1.466 0.498
C -1.303 1.719 0.533
C -2.146 1.022 1.395
C -3.622 1.302 1.443
C -1.574 0.064 2.234
C -0.210 -0.187 2.219
H 0.898 -2.194 -4.264
H 0.638 -0.724 -3.291
H 0.462 -2.330 -2.542
H 3.841 -1.325 -1.679
H 0.906 -0.660 -0.979
H 3.669 -0.377 0.436
H 0.708 2.022 -0.172
H -1.719 2.475 -0.121
H -3.919 1.972 0.637
H -4.199 0.383 1.348
H -3.902 1.770 2.387
H -2.207 -0.491 2.915
H 0.226 -0.917 2.887

Bonds of each atom but hydrogen, with their lengths:
C1: O2 1.421, H14 1.084, H15 1.091, H16 1.090
O2: C1 1.421, C3 1.339
C3: O2 1.339, C4 1.345, H17 1.083
C4: C3 1.345, C5 1.455, H18 1.078
C5: C4 1.455, N6 1.279, H19 1.089
N6: C5 1.279, C7 1.412
C7: N6 1.412, C8 1.393, C13 1.395
C8: C7 1.393, C9 1.392, H20 1.082
C9: C8 1.392, C10 1.393, H21 1.083
C10: C9 1.393, C11 1.503, C12 1.396
C11: C10 1.503, H22 1.089, H23 1.089, H24 1.090
C12: C10 1.396, C13 1.387, H25 1.083
C13: C7 1.395, C12 1.387, H26 1.081

Double bonds: C3=C4, C5=N6
Aromatic bonds: C7:C8, C7:C13, C8:C9, C9:C10, C10:C12, C12:C13

SMILES: CO/C=C/C=N\c1ccc(C)cc1


25
C8H12O5
C 2.117 -0.359 3.365
O 1.655 -1.184 2.288
C 0.666 -0.647 1.565
O 0.202 0.446 1.769
C 0.195 -1.596 0.494
C -0.646 -0.894 -0.550
O 0.189 0.076 -1.193
C -0.104 0.359 -2.481
C 0.858 1.366 -3.029
O -1.024 -0.136 -3.078
C -1.907 -0.287 0.071
C -2.251 1.141 -0.222
O -2.597 -1.013 0.750
H 2.895 -0.932 3.855
H 2.512 0.577 2.979
H 1.302 -0.148 4.052
H 1.052 -2.086 0.037
H -0.414 -2.363 0.974
H -0.989 -1.612 -1.296
H 0.784 2.287 -2.454
H 0.626 1.557 -4.072
H 1.876 0.997 -2.930
H -2.429 1.262 -1.291
H -1.420 1.782 0.065
H -3.146 1.407 0.332

Bonds of each atom but hydrogen, with their lengths:
C1: O2 1.433, H14 1.083, H15 1.087, H16 1.087
O2: C1 1.433, C3 1.338
C3: O2 1.338, O4 1.205, C5 1.506
O4: C3 1.205
C5: C3 1.506, C6 1.513, H17 1.088, H18 1.091
C6: C5 1.513, O7 1.432, C11 1.531, H19 1.091
O7: C6 1.432, C8 1.351
C8: O7 1.351, C9 1.497, O10 1.203
C9: C8 1.497, H20 1.088, H21 1.085, H22 1.087
O10: C8 1.203
C11: C6 1.531, C12 1.498, O13 1.210
C12: C11 1.498, H23 1.090, H24 1.088, H25 1.086
O13: C11 1.210

Double bonds: C3=O4, C8=O10, C11=O13

SMILES: COC(=O)C[C@H](OC(C)=O)C(C)=O


23
C11H10Cl2
Cl -2.436 4.875 -1.097
C -1.797 3.296 -1.383
C -1.761 2.358 -0.443
C -1.195 1.008 -0.659
C -0.178 0.740 -1.732
C 0.240 0.729 -0.286
C 0.619 -0.551 0.375
C -0.082 -1.028 1.480
C 0.291 -2.211 2.111
C 1.380 -2.921 1.625
Cl 1.851 -4.397 2.399
C 2.096 -2.468 0.525
C 1.708 -1.286 -0.092
H -1.439 3.152 -2.390
H -2.162 2.583 0.539
H -1.876 0.192 -0.452
H -0.236 -0.214 -2.236
H 0.157 1.562 -2.345
H 0.802 1.599 0.033
H -0.930 -0.473 1.855
H -0.254 -2.580 2.967
H 2.939 -3.037 0.161
H 2.258 -0.930 -0.954

Bonds of each atom but hydrogen, with their lengths:
Cl1: C2 1.727
C2: Cl1 1.727, C3 1.328, H14 1.078
C3: C2 1.328, C4 1.480, H15 1.084
C4: C3 1.480, C5 1.502, C6 1.509, H16 1.083
C5: C4 1.502, C6 1.505, H17 1.081, H18 1.079
C6: C4 1.509, C5 1.505, C7 1.490, H19 1.084
C7: C6 1.490, C8 1.393, C13 1.394
C8: C7 1.393, C9 1.392, H20 1.081
C9: C8 1.392, C10 1.388, H21 1.080
C10: C9 1.388, Cl11 1.732, C12 1.388
Cl11: C10 1.732
C12: C10 1.388, C13 1.389, H22 1.080
C13: C7 1.394, C12 1.389, H23 1.083

Double bond: C2=C3
Aromatic bonds: C7:C8, C7:C13, C8:C9, C9:C10, C10:C12, C12:C13

SMILES: Cl/C=C/[C@H]1C[C@@H]1c1ccc(Cl)cc1


20
C7H12Si
C 2.355 -1.423 2.261
C 1.214 -0.804 1.918
C 0.204 -0.391 2.947
C 0.939 -0.527 0.515
C -0.167 0.083 0.045
C -0.388 0.332 -1.366
C -1.479 0.941 -1.868
Si -1.721 1.235 -3.678
H 3.076 -1.718 1.510
H 2.587 -1.644 3.293
H 0.538 -0.665 3.945
H 0.039 0.687 2.921
H -0.758 -0.870 2.762
H 1.696 -0.846 -0.194
H -0.940 0.414 0.729
H 0.396 -0.005 -2.039
H -2.240 1.262 -1.160
H -2.946 0.566 -4.164
H -1.856 2.676 -3.972
H -0.553 0.696 -4.403

Bonds of each atom but hydrogen, with their lengths:
C1: C2 1.343, H9 1.082, H10 1.081
C2: C1 1.343, C3 1.500, C4 1.456
C3: C2 1.500, H11 1.087, H12 1.091, H13 1.090
C4: C2 1.456, C5 1.348, H14 1.085
C5: C4 1.348, C6 1.450, H15 1.084
C6: C5 1.450, C7 1.347, H16 1.087
C7: C6 1.347, Si8 1.850, H17 1.088
Si8: C7 1.850, H18 1.478, H19 1.477, H20 1.477

Double bonds: C1=C2, C4=C5, C6=C7

SMILES: C=C(C)/C=C/C=C/[SiH3]


15
C5H5NO4
O 2.339 1.182 3.135
C 1.721 1.203 2.096
C 0.881 0.083 1.637
C 0.215 0.164 0.478
C -0.637 -0.962 0.019
O -0.835 -1.951 0.685
C -1.340 -0.863 -1.333
N -0.694 0.143 -2.213
O 0.369 -0.182 -2.721
O -1.234 1.232 -2.325
H 1.753 2.081 1.428
H 0.822 -0.800 2.259
H 0.290 1.054 -0.134
H -2.371 -0.556 -1.185
H -1.278 -1.826 -1.828

Bonds of each atom but hydrogen, with their lengths:
O1: C2 1.209
C2: O1 1.209, C3 1.473, H11 1.104
C3: C2 1.473, C4 1.339, H12 1.082
C4: C3 1.339, C5 1.485, H13 1.083
C5: C4 1.485, O6 1.209, C7 1.527
O6: C5 1.209
C7: C5 1.527, N8 1.485, H14 1.086, H15 1.085
N8: C7 1.485, O9 1.222, O10 1.221
O9: N8 1.222
O10: N8 1.221

Double bonds: O1=C2, C3=C4, C5=O6, N8=O9

SMILES: O=C/C=C/C(=O)C[N+](=O)[O-]


19
C8H7ClO3
Cl -4.107 -1.327 -1.653
C -2.513 -0.892 -1.142
C -1.417 -1.459 -1.777
C -0.140 -1.097 -1.362
C 0.034 -0.185 -0.328
C 1.414 0.159 0.129
O 1.552 1.522 0.486
C 2.268 1.515 1.704
O 2.815 0.224 1.813
O 1.680 -0.548 1.329
C -1.077 0.375 0.297
C -2.357 0.024 -0.108
H -1.564 -2.165 -2.579
H 0.724 -1.529 -1.850
H 2.170 -0.099 -0.618
H 3.099 2.215 1.671
H 1.585 1.720 2.531
H -0.937 1.094 1.090
H -3.228 0.453 0.364

Bonds of each atom but hydrogen, with their lengths:
Cl1: C2 1.730
C2: Cl1 1.730, C3 1.388, C12 1.390
C3: C2 1.388, C4 1.391, H13 1.079
C4: C3 1.391, C5 1.390, H14 1.082
C5: C4 1.390, C6 1.494, C11 1.392
C6: C5 1.494, O7 1.416, O10 1.418, H15 1.094
O7: C6 1.416, C8 1.413
C8: O7 1.413, O9 1.406, H16 1.087, H17 1.092
O9: C8 1.406, O10 1.455
O10: C6 1.418, O9 1.455
C11: C5 1.392, C12 1.388, H18 1.080
C12: C2 1.390, C11 1.388, H19 1.080

Aromatic bonds: C2:C3, C2:C12, C3:C4, C4:C5, C5:C11, C11:C12

SMILES: Clc1ccc([C@H]2OCOO2)cc1